Conformers (computed, gas phase, atoms numbered as in the SMILES, hydrogens last, ±0.1 kcal/mol):

**C(=N/[C@@H]1CCCCC[C@H]2C[C@@H]21)/c1ccncn1**

| conformer | shape | ΔE (kcal/mol) |
| --- | --- | --- |
| 1 | C1-N2-C3-C4 -138°; N2-C1-C12-C13 -41° | 0.00 |
| 2 | C1-N2-C3-C4 -97°; N2-C1-C12-C13 -155° | 0.39 |
| 3 | C1-N2-C3-C4 -96°; N2-C1-C12-C13 -156° | 0.55 |
| 4 | C1-N2-C3-C4 -151°; N2-C1-C12-C13 165° | 1.32 |

**C(=N/[C@@H]1CCCCC[C@H]2C[C@H]21)/c1ccncn1**

| conformer | shape | ΔE (kcal/mol) |
| --- | --- | --- |
| 1 | C1-N2-C3-C4 -111°; N2-C1-C12-C13 45° | 0.00 |
| 2 | C1-N2-C3-C4 -113°; N2-C1-C12-C13 48° | 0.03 |
| 3 | C1-N2-C3-C4 -138°; N2-C1-C12-C13 -161° | 0.25 |
| 4 | C1-N2-C3-C4 -114°; N2-C1-C12-C13 46° | 3.44 |
| 5 | C1-N2-C3-C4 -137°; N2-C1-C12-C13 -161° | 3.61 |

**C(=N\[C@@H]1CCCCC[C@@H]2C[C@H]21)/c1ccncn1**

| conformer | shape | ΔE (kcal/mol) |
| --- | --- | --- |
| 1 | C1-N2-C3-C4 -122°; N2-C1-C12-C13 0° | 0.00 |
| 2 | C1-N2-C3-C4 -125°; N2-C1-C12-C13 -1° | 0.36 |

**OCNC(=S)NF**

| conformer | shape | ΔE (kcal/mol) |
| --- | --- | --- |
| 1 | H8-O1-C2-N3 -71°; O1-C2-N3-C4 71°; C2-N3-C4-S5 2°; N3-C4-N6-F7 -27° | 0.00 |
| 2 | H8-O1-C2-N3 -71°; O1-C2-N3-C4 101°; C2-N3-C4-S5 168°; N3-C4-N6-F7 -48° | 4.82 |
| 3 | H8-O1-C2-N3 -70°; O1-C2-N3-C4 70°; C2-N3-C4-S5 2°; N3-C4-N6-F7 -177° | 6.90 |
| 4 | H8-O1-C2-N3 -63°; O1-C2-N3-C4 -68°; C2-N3-C4-S5 -172°; N3-C4-N6-F7 170°; hydrogen bond N6-H···O1 2.17 Å | 8.38 |